# Conformers, computed (isolated molecules, atoms numbered as in the SMILES, hydrogens last, ±0.4 kJ/mol)

## CC(=O)[C@@H]1C[C@H](S(C)(=O)=O)OC1=O

conformer,shape,ΔE (kJ/mol)
1,C1-C2-C4-C5 149°; C5-C6-S7-C8 -174°,0.0
2,C1-C2-C4-C5 -164°; C5-C6-S7-C8 -67°,7.0
3,C1-C2-C4-C5 -172°; C5-C6-S7-C8 -171°,7.7
4,C1-C2-C4-C5 159°; C5-C6-S7-C8 46°,10.1

## C#C[C@@H](CS)C(=O)NCC(N)=O

conformer,shape,ΔE (kJ/mol)
1,C2-C3-C4-S5 65°; C3-C4-S5-H17 -66°; C2-C3-C6-O7 -176°; C3-C6-N8-C9 179°; C6-N8-C9-C10 83°; hydrogen bond N11-H···O7 2.06 Å,0.0
2,C2-C3-C4-S5 -65°; C3-C4-S5-H17 64°; C2-C3-C6-O7 -177°; C3-C6-N8-C9 178°; C6-N8-C9-C10 83°; hydrogen bond N11-H···O7 2.05 Å,3.2
3,C2-C3-C4-S5 -166°; C3-C4-S5-H17 -71°; C2-C3-C6-O7 -119°; C3-C6-N8-C9 -179°; C6-N8-C9-C10 82°; hydrogen bond N11-H···O7 2.08 Å,8.1
4,C2-C3-C4-S5 -163°; C3-C4-S5-H17 -71°; C2-C3-C6-O7 -127°; C3-C6-N8-C9 -177°; C6-N8-C9-C10 -85°; hydrogen bond N11-H···O7 2.06 Å,9.9
5,C2-C3-C4-S5 -171°; C3-C4-S5-H17 -72°; C2-C3-C6-O7 -108°; C3-C6-N8-C9 -175°; C6-N8-C9-C10 172°,10.0

## N#Cc1ccc2cc(O)oc2c1

conformer,shape,ΔE (kJ/mol)
1,C7-C8-O9-H16 180°,0.0
2,C7-C8-O9-H16 0°,4.0

## C=C(CO/C=C/N)c1ccc(F)cc1

conformer,shape,ΔE (kJ/mol)
1,C1-C2-C3-O4 -129°; C2-C3-O4-C5 -175°; C3-O4-C5-C6 -1°; C5-C6-N7-H21 9°; C1-C2-C8-C9 29°,0.0
2,C1-C2-C3-O4 102°; C2-C3-O4-C5 178°; C3-O4-C5-C6 2°; C5-C6-N7-H21 10°; C1-C2-C8-C9 -153°,0.0
3,C1-C2-C3-O4 103°; C2-C3-O4-C5 178°; C3-O4-C5-C6 -1°; C5-C6-N7-H21 -8°; C1-C2-C8-C9 30°,0.2
4,C1-C2-C3-O4 143°; C2-C3-O4-C5 -69°; C3-O4-C5-C6 -4°; C5-C6-N7-H21 -131°; C1-C2-C8-C9 147°,0.3
5,C1-C2-C3-O4 -2°; C2-C3-O4-C5 179°; C3-O4-C5-C6 1°; C5-C6-N7-H21 131°; C1-C2-C8-C9 -42°,0.9

## C=C(CO/C=C\N)c1ccc(F)cc1

conformer,shape,ΔE (kJ/mol)
1,C1-C2-C3-O4 134°; C2-C3-O4-C5 -63°; C3-O4-C5-C6 133°; C5-C6-N7-H21 -146°; C1-C2-C8-C9 -37°,0.0
2,C1-C2-C3-O4 133°; C2-C3-O4-C5 -66°; C3-O4-C5-C6 132°; C5-C6-N7-H21 13°; C1-C2-C8-C9 -33°,2.8
3,C1-C2-C3-O4 -129°; C2-C3-O4-C5 -170°; C3-O4-C5-C6 131°; C5-C6-N7-H21 147°; C1-C2-C8-C9 28°,4.4
4,C1-C2-C3-O4 5°; C2-C3-O4-C5 78°; C3-O4-C5-C6 -150°; C5-C6-N7-H21 -21°; C1-C2-C8-C9 145°,5.2
5,C1-C2-C3-O4 101°; C2-C3-O4-C5 171°; C3-O4-C5-C6 -154°; C5-C6-N7-H21 -21°; C1-C2-C8-C9 -154°,6.2

## COC(=O)C[C@@H](C)CC=O

conformer,shape,ΔE (kJ/mol)
1,C1-O2-C3-O4 0°; O2-C3-C5-C6 111°; C3-C5-C6-C7 -58°; C5-C6-C8-C9 67°; C6-C8-C9-O10 5°,0.0
2,C1-O2-C3-O4 0°; O2-C3-C5-C6 -180°; C3-C5-C6-C7 169°; C5-C6-C8-C9 168°; C6-C8-C9-O10 -4°,0.4
3,C1-O2-C3-O4 -1°; O2-C3-C5-C6 172°; C3-C5-C6-C7 170°; C5-C6-C8-C9 -62°; C6-C8-C9-O10 4°,1.3
4,C1-O2-C3-O4 0°; O2-C3-C5-C6 170°; C3-C5-C6-C7 169°; C5-C6-C8-C9 171°; C6-C8-C9-O10 121°,1.5
5,C1-O2-C3-O4 -1°; O2-C3-C5-C6 155°; C3-C5-C6-C7 -61°; C5-C6-C8-C9 161°; C6-C8-C9-O10 -5°,2.6